Calculated conformers (gas phase, atoms numbered as in the SMILES, hydrogens last, machine-learned potential, ±0.4 kJ/mol):

ClC[C@@H]1CC[C@H]1Cc1ccccc1

conformer,shape,energy above the lowest (kJ/mol)
1,Cl1-C2-C3-C4 -67°; C5-C6-C7-C8 168°; C6-C7-C8-C9 78°,0.0
2,Cl1-C2-C3-C4 174°; C5-C6-C7-C8 55°; C6-C7-C8-C9 89°,2.0
3,Cl1-C2-C3-C4 172°; C5-C6-C7-C8 -68°; C6-C7-C8-C9 -82°,3.2
4,Cl1-C2-C3-C4 -70°; C5-C6-C7-C8 -69°; C6-C7-C8-C9 94°,4.9
5,Cl1-C2-C3-C4 54°; C5-C6-C7-C8 57°; C6-C7-C8-C9 91°,5.8

Cc1ccc(/C=N/c2c[nH]c(SCc3ccccc3)n2)nn1

conformer,shape,energy above the lowest (kJ/mol)
1,C4-C5-C6-N7 0°; C6-N7-C8-C9 178°; N10-C11-S12-C13 102°; C11-S12-C13-C14 -53°; S12-C13-C14-C15 99°,0.0
2,C4-C5-C6-N7 2°; C6-N7-C8-C9 -177°; N10-C11-S12-C13 110°; C11-S12-C13-C14 -55°; S12-C13-C14-C15 99°,0.0
3,C4-C5-C6-N7 3°; C6-N7-C8-C9 -177°; N10-C11-S12-C13 108°; C11-S12-C13-C14 -59°; S12-C13-C14-C15 -84°,0.1
4,C4-C5-C6-N7 1°; C6-N7-C8-C9 -179°; N10-C11-S12-C13 -176°; C11-S12-C13-C14 177°; S12-C13-C14-C15 -86°,6.3

Cc1ccc(/C=N\c2c[nH]c(SCc3ccccc3)n2)nn1

conformer,shape,energy above the lowest (kJ/mol)
1,C4-C5-C6-N7 39°; C6-N7-C8-C9 -159°; N10-C11-S12-C13 160°; C11-S12-C13-C14 -85°; S12-C13-C14-C15 23°,0.0
2,C4-C5-C6-N7 -132°; C6-N7-C8-C9 -153°; N10-C11-S12-C13 128°; C11-S12-C13-C14 106°; S12-C13-C14-C15 -59°,3.3
3,C4-C5-C6-N7 -43°; C6-N7-C8-C9 173°; N10-C11-S12-C13 112°; C11-S12-C13-C14 -56°; S12-C13-C14-C15 99°,3.8
4,C4-C5-C6-N7 42°; C6-N7-C8-C9 -162°; N10-C11-S12-C13 173°; C11-S12-C13-C14 -177°; S12-C13-C14-C15 80°,10.3
5,C4-C5-C6-N7 39°; C6-N7-C8-C9 -160°; N10-C11-S12-C13 -175°; C11-S12-C13-C14 -178°; S12-C13-C14-C15 -80°,10.5